## Enthalpies of isomers of C14H20O3S (computed, gas phase, 298.15 K, ±3 kJ/mol)

| isomer | enthalpy above the lowest of these (kJ/mol) |
| --- | --- |
| C=C[C@@]1(C#COC)C[C@]1(OCC)S[C@H]1CCOC1 | 512 |
| COc1ccc(C(C)C)c(S(=O)(=O)C2CCC2)c1 | 168 |
| C[C@@H](c1ccccc1O)S(=O)(=O)C1CCCCC1 | 0 |